Molecules relaxed and distorted, calculated positions (Å). Atoms in the order of the SMILES, hydrogens last

O/C=C\CC1CCC1

0.987 eV higher:
| atom | x (Å) | y (Å) | z (Å) |
| --- | --- | --- | --- |
| O1 | -2.968 | 0.962 | 0.650 |
| C2 | -2.802 | 0.203 | -0.471 |
| C3 | -1.832 | -0.683 | -0.700 |
| C4 | -0.695 | -1.007 | 0.220 |
| C5 | 0.625 | -0.453 | -0.284 |
| C6 | 0.858 | 1.074 | -0.254 |
| C7 | 2.336 | 0.787 | 0.094 |
| C8 | 1.894 | -0.611 | 0.583 |
| H9 | -2.250 | 0.775 | 1.260 |
| H10 | -3.582 | 0.401 | -1.190 |
| H11 | -1.857 | -1.185 | -1.659 |
| H12 | -0.610 | -2.092 | 0.330 |
| H13 | -0.872 | -0.621 | 1.230 |
| H14 | 0.822 | -0.828 | -1.290 |
| H15 | 0.634 | 1.650 | -1.148 |
| H16 | 0.340 | 1.522 | 0.596 |
| H17 | 2.943 | 0.712 | -0.806 |
| H18 | 2.980 | 1.642 | 1.018 |
| H19 | 2.548 | -1.458 | 0.392 |
| H20 | 1.636 | -0.589 | 1.643 |

Relaxed:
| atom | x (Å) | y (Å) | z (Å) |
| --- | --- | --- | --- |
| O1 | -2.968 | 0.962 | 0.650 |
| C2 | -2.802 | 0.203 | -0.471 |
| C3 | -1.832 | -0.683 | -0.700 |
| C4 | -0.695 | -1.007 | 0.220 |
| C5 | 0.625 | -0.453 | -0.284 |
| C6 | 0.858 | 1.074 | -0.254 |
| C7 | 2.336 | 0.787 | 0.094 |
| C8 | 1.894 | -0.611 | 0.583 |
| H9 | -2.250 | 0.775 | 1.260 |
| H10 | -3.582 | 0.401 | -1.190 |
| H11 | -1.857 | -1.185 | -1.659 |
| H12 | -0.610 | -2.092 | 0.330 |
| H13 | -0.872 | -0.621 | 1.230 |
| H14 | 0.822 | -0.828 | -1.290 |
| H15 | 0.634 | 1.650 | -1.148 |
| H16 | 0.340 | 1.522 | 0.596 |
| H17 | 2.943 | 0.712 | -0.806 |
| H18 | 2.832 | 1.444 | 0.805 |
| H19 | 2.548 | -1.458 | 0.392 |
| H20 | 1.636 | -0.589 | 1.643 |

CC(=O)[C@](N)(C#N)CCC#N

5.150 eV higher:
| atom | x (Å) | y (Å) | z (Å) |
| --- | --- | --- | --- |
| C1 | 2.211 | 0.390 | 1.418 |
| C2 | 1.092 | 1.094 | 0.367 |
| O3 | 1.358 | 2.096 | -0.066 |
| C4 | -0.389 | 0.371 | 0.425 |
| N5 | -1.300 | 1.503 | 0.157 |
| C6 | -0.540 | -0.376 | 1.618 |
| N7 | -0.701 | -1.063 | 2.501 |
| C8 | -0.060 | -0.357 | -1.010 |
| C9 | -1.437 | -1.243 | -1.147 |
| C10 | -1.213 | -2.132 | -2.214 |
| N11 | -0.977 | -2.774 | -3.280 |
| H12 | 1.948 | 0.690 | 2.384 |
| H13 | 2.264 | -0.569 | 1.132 |
| H14 | 3.253 | 1.063 | 1.225 |
| H15 | -0.922 | 2.105 | -0.538 |
| H16 | -1.532 | 1.890 | 0.883 |
| H17 | 0.151 | 0.086 | -1.824 |
| H18 | 0.751 | -1.152 | -0.792 |
| H19 | -1.527 | -2.013 | -0.305 |
| H20 | -2.193 | -0.410 | -1.365 |

Relaxed:
| atom | x (Å) | y (Å) | z (Å) |
| --- | --- | --- | --- |
| C1 | 2.234 | 0.500 | 1.284 |
| C2 | 1.159 | 1.201 | 0.508 |
| O3 | 1.319 | 2.265 | -0.040 |
| C4 | -0.228 | 0.511 | 0.357 |
| N5 | -1.299 | 1.461 | 0.101 |
| C6 | -0.540 | -0.259 | 1.568 |
| N7 | -0.765 | -0.869 | 2.525 |
| C8 | -0.102 | -0.442 | -0.849 |
| C9 | -1.377 | -1.254 | -1.068 |
| C10 | -1.271 | -2.068 | -2.276 |
| N11 | -1.154 | -2.701 | -3.237 |
| H12 | 1.992 | 0.550 | 2.346 |
| H13 | 2.284 | -0.556 | 1.022 |
| H14 | 3.187 | 0.984 | 1.101 |
| H15 | -0.911 | 2.194 | -0.486 |
| H16 | -1.586 | 1.906 | 0.963 |
| H17 | 0.099 | 0.181 | -1.722 |
| H18 | 0.749 | -1.110 | -0.715 |
| H19 | -1.563 | -1.913 | -0.220 |
| H20 | -2.227 | -0.581 | -1.161 |

N#C/C=C/CC(=O)O

Relaxed:
| atom | x (Å) | y (Å) | z (Å) |
| --- | --- | --- | --- |
| N1 | -0.502 | -2.927 | 2.910 |
| C2 | -0.162 | -2.323 | 1.983 |
| C3 | 0.272 | -1.599 | 0.828 |
| C4 | 0.112 | -0.277 | 0.722 |
| C5 | 0.578 | 0.499 | -0.463 |
| C6 | -0.494 | 1.415 | -0.998 |
| O7 | -1.525 | 1.681 | -0.446 |
| O8 | -0.136 | 1.931 | -2.189 |
| H9 | 0.739 | -2.179 | 0.045 |
| H10 | -0.375 | 0.273 | 1.516 |
| H11 | 0.927 | -0.151 | -1.263 |
| H12 | 1.423 | 1.138 | -0.190 |
| H13 | -0.853 | 2.520 | -2.459 |

6.430 eV higher:
| atom | x (Å) | y (Å) | z (Å) |
| --- | --- | --- | --- |
| N1 | -0.674 | -2.988 | 2.882 |
| C2 | -0.142 | -2.269 | 2.056 |
| C3 | 0.247 | -1.638 | 0.968 |
| C4 | -0.043 | -0.311 | 0.673 |
| C5 | 0.569 | 0.425 | -0.214 |
| C6 | -0.662 | 1.459 | -0.950 |
| O7 | -1.541 | 1.823 | -0.520 |
| O8 | -0.014 | 1.778 | -2.224 |
| H9 | 0.708 | -2.055 | 0.129 |
| H10 | -0.297 | 0.324 | 1.665 |
| H11 | 1.084 | -0.032 | -1.214 |
| H12 | 1.329 | 1.040 | -0.359 |
| H13 | -0.967 | 2.552 | -2.518 |